# Bonds broken and formed (calculated, gas phase, 298.15 K, bond dissociation enthalpies in kJ/mol, ±2 kJ/mol)

O=C(O)CP[N+](=O)[O-] + S → O=C(O)S + CP[N+](=O)[O-]
Broken: C-C in O=C(O)CP[N+](=O)[O-] 371, S-H in S 380
Formed: C-S in O=C(O)S 327, C-H in CP[N+](=O)[O-] 417
ΔH = 751 - 744 = 7 kJ/mol